**Calculated conformers (isolated molecules, atoms numbered as in the SMILES, hydrogens last, machine-learned potential, ±0.1 kcal/mol)**

CP(C)COC(=O)[C@]1(Cl)CCCNC1:

| conformer | shape | relative energy (kcal/mol) |
| --- | --- | --- |
| 1 | C1-P2-C4-O5 52°; P2-C4-O5-C6 -177°; C4-O5-C6-O7 -3°; O5-C6-C8-Cl9 -66°; C6 on C8 equatorial; Cl9 on C8 axial | 0.00 |
| 2 | C1-P2-C4-O5 -74°; P2-C4-O5-C6 178°; C4-O5-C6-O7 3°; O5-C6-C8-Cl9 69°; C6 on C8 equatorial; Cl9 on C8 axial | 1.51 |
| 3 | C1-P2-C4-O5 -71°; P2-C4-O5-C6 -177°; C4-O5-C6-O7 -1°; O5-C6-C8-Cl9 -67°; C6 on C8 equatorial; Cl9 on C8 axial | 1.78 |
| 4 | C1-P2-C4-O5 -73°; P2-C4-O5-C6 180°; C4-O5-C6-O7 1°; O5-C6-C8-Cl9 174°; C6 on C8 equatorial; Cl9 on C8 axial | 2.89 |
| 5 | C1-P2-C4-O5 49°; P2-C4-O5-C6 102°; C4-O5-C6-O7 -2°; O5-C6-C8-Cl9 -71° | 5.40 |

CP(C)COC(=O)c1cc(C(F)(F)F)ncn1:

| conformer | shape | relative energy (kcal/mol) |
| --- | --- | --- |
| 1 | C1-P2-C4-O5 51°; P2-C4-O5-C6 -103°; C4-O5-C6-O7 -5°; O5-C6-C8-C9 166°; C9-C10-C11-F12 -3° | 0.00 |
| 2 | C1-P2-C4-O5 52°; P2-C4-O5-C6 -178°; C4-O5-C6-O7 0°; O5-C6-C8-C9 -180°; C9-C10-C11-F12 -120° | 0.20 |
| 3 | C1-P2-C4-O5 51°; P2-C4-O5-C6 -180°; C4-O5-C6-O7 0°; O5-C6-C8-C9 180°; C9-C10-C11-F12 -59° | 1.02 |
| 4 | C1-P2-C4-O5 -173°; P2-C4-O5-C6 -176°; C4-O5-C6-O7 1°; O5-C6-C8-C9 -178°; C9-C10-C11-F12 -125° | 1.97 |
| 5 | C1-P2-C4-O5 179°; P2-C4-O5-C6 -103°; C4-O5-C6-O7 -1°; O5-C6-C8-C9 179°; C9-C10-C11-F12 -124° | 2.38 |

CP(C)COC(=O)c1ccnnn1:

| conformer | shape | relative energy (kcal/mol) |
| --- | --- | --- |
| 1 | C1-P2-C4-O5 52°; P2-C4-O5-C6 -105°; C4-O5-C6-O7 -6°; O5-C6-C8-C9 165° | 0.00 |
| 2 | C1-P2-C4-O5 51°; P2-C4-O5-C6 180°; C4-O5-C6-O7 0°; O5-C6-C8-C9 -180° | 0.13 |
| 3 | C1-P2-C4-O5 -176°; P2-C4-O5-C6 -91°; C4-O5-C6-O7 -5°; O5-C6-C8-C9 176° | 1.81 |
| 4 | C1-P2-C4-O5 51°; P2-C4-O5-C6 -101°; C4-O5-C6-O7 -2°; O5-C6-C8-C9 -1° | 2.14 |

CP(C)COC(=O)c1nncs1:

| conformer | shape | relative energy (kcal/mol) |
| --- | --- | --- |
| 1 | C1-P2-C4-O5 -50°; P2-C4-O5-C6 -104°; C4-O5-C6-O7 -4°; O5-C6-C8-N9 -7° | 0.00 |
| 2 | C1-P2-C4-O5 51°; P2-C4-O5-C6 180°; C4-O5-C6-O7 0°; O5-C6-C8-N9 0° | 0.15 |
| 3 | C1-P2-C4-O5 51°; P2-C4-O5-C6 -101°; C4-O5-C6-O7 -3°; O5-C6-C8-N9 178° | 1.27 |
| 4 | C1-P2-C4-O5 -51°; P2-C4-O5-C6 -180°; C4-O5-C6-O7 0°; O5-C6-C8-N9 -179° | 1.82 |
| 5 | C1-P2-C4-O5 -74°; P2-C4-O5-C6 -91°; C4-O5-C6-O7 -5°; O5-C6-C8-N9 -3° | 1.87 |